## Reaction enthalpies from bond strengths, calculated (gas phase, 298.15 K, bond dissociation enthalpies in kcal/mol, ±0.4 kcal/mol)

CC(Br)CCO + methane (C) → CCC(C)Br + methanol (CO)
Broken: C-C in CC(Br)CCO 85.3, C-H in methane (C) 104.7
Formed: C-C in CCC(C)Br 87.9, C-H in methanol (CO) 96.0
ΔH = 190.0 - 183.9 = 6.1 kcal/mol